Computed proton affinities of COC(CC(C)(C)C)OC (isolated molecules, 298.15 K, machine-learned potential, ±2 kJ/mol)

ion formed: atom; proton affinity (kJ/mol)
COC(CC(C)(C)C)[OH+]C: O; 846